Bond lengths and angles, calculated (isolated molecules, atoms numbered as in the SMILES, hydrogens last):

CCN1C[C@@H](C#N)CC1=O:

bond    length (Å)
C1-C2   1.521
C2-N3   1.449
N3-C4   1.446
C4-C5   1.539
C5-C6   1.459
C6#N7   1.156
C5-C8   1.533
C8-C9   1.520
C9=O10  1.213
C9-N3   1.364

angle      value (degrees)
C1-C2-N3   112.5
C2-N3-C4   122.5
C2-N3-C9   121.6
C4-N3-C9   113.5
N3-C4-C5   102.1
C4-C5-C6   112.8
C4-C5-C8   103.4
C6-C5-C8   114.2
C5-C6-N7   179.2
C5-C8-C9   103.4
C8-C9-O10  126.6
C8-C9-N3   107.7
O10-C9-N3  125.7

CCN1C[C@@H](C(=O)O)CC1=O:

bond     length (Å)
C1-C2    1.521
C2-N3    1.447
N3-C4    1.449
C4-C5    1.530
C5-C6    1.502
C6=O7    1.203
C6-O8    1.348
C5-C9    1.536
C9-C10   1.520
C10=O11  1.215
C10-N3   1.360

angle       value (degrees)
C1-C2-N3    112.7
C2-N3-C4    122.6
C2-N3-C10   121.9
C4-N3-C10   113.8
N3-C4-C5    102.8
C4-C5-C6    113.5
C4-C5-C9    103.8
C6-C5-C9    112.2
C5-C6-O7    126.1
C5-C6-O8    111.1
O7-C6-O8    122.8
C5-C9-C10   103.8
C9-C10-O11  126.4
C9-C10-N3   107.7

CCN1C[C@@H](C(=O)OC)CC1=O:

bond     length (Å)
C1-C2    1.521
C2-N3    1.446
N3-C4    1.450
C4-C5    1.531
C5-C6    1.504
C6=O7    1.205
C6-O8    1.341
O8-C9    1.433
C5-C10   1.536
C10-C11  1.519
C11=O12  1.215
C11-N3   1.361

angle        value (degrees)
C1-C2-N3     112.6
C2-N3-C4     122.6
C2-N3-C11    121.9
C4-N3-C11    113.7
N3-C4-C5     102.9
C4-C5-C6     113.4
C4-C5-C10    103.6
C6-C5-C10    111.9
C5-C6-O7     125.5
C5-C6-O8     110.8
O7-C6-O8     123.6
C6-O8-C9     114.6
C5-C10-C11   103.9
C10-C11-O12  126.4

CCN1C[C@@H](C(F)(F)F)CC1=O:

bond     length (Å)
C1-C2    1.521
C2-N3    1.448
N3-C4    1.446
C4-C5    1.537
C5-C6    1.503
C6-F7    1.337
C6-F8    1.340
C6-F9    1.339
C5-C10   1.528
C10-C11  1.519
C11=O12  1.214
C11-N3   1.362

angle      value (degrees)
C1-C2-N3   112.5
C2-N3-C4   122.5
C2-N3-C11  121.7
C4-N3-C11  114.0
N3-C4-C5   102.6
C4-C5-C6   112.4
C4-C5-C10  104.5
C6-C5-C10  113.9
C5-C6-F7   111.5
C5-C6-F8   111.1
C5-C6-F9   112.3
F7-C6-F8   107.4
F7-C6-F9   107.2
F8-C6-F9   107.0